Calculated forces (±0.009 eV/Å), one bond to hydrogen stretched or pressed. Atoms in the order of the SMILES, hydrogens last

molecule                     bond     relaxed length (Å)  length (Å)  force on H, away from its neighbour (eV/Å)  energy above the relaxed shape (eV)
CC/C=C/C=C/C=C\[N+](=O)[O-]  C6–H20   1.078               0.992       3.983                                       0.158
C/C=C/C=N\C#N                C3–H12   1.083               1.409       -4.742                                      1.037
OCCc1ccc(-c2ccc(F)cc2)o1     C13–H25  1.079               0.993       3.964                                       0.158